Bonds broken and formed, computed (isolated molecules, 298.15 K, bond dissociation enthalpies in kcal/mol, ±0.5 kcal/mol)

C#CCNC(=O)NCS(C)(=O)=O + [H][H] (hydrogen) -> CS(=O)(=O)CN + C#CCNC=O: ΔH 4.0 kcal/mol
  broken: N-C in C#CCNC(=O)NCS(C)(=O)=O 96.5, H-H in [H][H] (hydrogen) 104.1
  formed: N-H in CS(=O)(=O)CN 102.1, C-H in C#CCNC=O 94.5

C=CCNC(=O)NC + [H][H] (hydrogen) -> C=CCNC=O + CN (methylamine): ΔH 4.2 kcal/mol
  broken: C-N in C=CCNC(=O)NC 93.7, H-H in [H][H] (hydrogen) 104.1
  formed: C-H in C=CCNC=O 94.1, N-H in CN (methylamine) 99.5

C=CCNC(=O)NCC(=O)OC + C (methane) -> C=CCNC(=O)NC + COC(C)=O (methyl acetate): ΔH 3.7 kcal/mol
  broken: N-C in C=CCNC(=O)NCC(=O)OC 86.8, C-H in C (methane) 104.7
  formed: N-C in C=CCNC(=O)NC 89.3, C-H in COC(C)=O (methyl acetate) 98.5

C=CCNC(=O)NCC(N)=O + C (methane) -> CCC(N)=O + C=CCNC(N)=O: ΔH 0.0 kcal/mol
  broken: C-N in C=CCNC(=O)NCC(N)=O 89.6, C-H in C (methane) 104.7
  formed: C-C in CCC(N)=O 86.6, N-H in C=CCNC(N)=O 107.7